## Conformers (computed, isolated molecules, atoms numbered as in the SMILES, hydrogens last, from a machine-learned potential, ±0.4 kJ/mol)

### CC(=O)N[C@H]1CC[C@@H](C(F)(F)F)CC1

{"conformer": "1", "shape": "C1-C2-N4-C5 176°; C2-N4-C5-C6 157°; C7-C8-C9-F10 -177°; N4 on C5 equatorial; C9 on C8 axial", "delta_e_kj_per_mol": 0.0}
{"conformer": "2", "shape": "C1-C2-N4-C5 13°; C2-N4-C5-C6 86°; C7-C8-C9-F10 -176°; N4 on C5 equatorial; C9 on C8 axial", "delta_e_kj_per_mol": 12.8}
{"conformer": "3", "shape": "C1-C2-N4-C5 179°; C2-N4-C5-C6 162°; C7-C8-C9-F10 -63°", "delta_e_kj_per_mol": 15.3}
{"conformer": "4", "shape": "C1-C2-N4-C5 177°; C2-N4-C5-C6 159°; C7-C8-C9-F10 -62°", "delta_e_kj_per_mol": 16.7}
{"conformer": "5", "shape": "C1-C2-N4-C5 176°; C2-N4-C5-C6 159°; C7-C8-C9-F10 -53°", "delta_e_kj_per_mol": 19.8}

### CC(=O)N[C@H]1CC[C@H](C(F)(F)F)CC1

{"conformer": "1", "shape": "C1-C2-N4-C5 177°; C2-N4-C5-C6 159°; C7-C8-C9-F10 -62°; N4 on C5 equatorial; C9 on C8 equatorial", "delta_e_kj_per_mol": 0.0}
{"conformer": "2", "shape": "C1-C2-N4-C5 -178°; C2-N4-C5-C6 -63°; C7-C8-C9-F10 -62°; N4 on C5 equatorial; C9 on C8 equatorial", "delta_e_kj_per_mol": 5.2}
{"conformer": "3", "shape": "C1-C2-N4-C5 13°; C2-N4-C5-C6 85°; C7-C8-C9-F10 58°; N4 on C5 equatorial; C9 on C8 equatorial", "delta_e_kj_per_mol": 11.7}
{"conformer": "4", "shape": "C1-C2-N4-C5 180°; C2-N4-C5-C6 76°; C7-C8-C9-F10 63°", "delta_e_kj_per_mol": 24.5}
{"conformer": "5", "shape": "C1-C2-N4-C5 10°; C2-N4-C5-C6 -61°; C7-C8-C9-F10 -62°; N4 on C5 equatorial; C9 on C8 equatorial", "delta_e_kj_per_mol": 27.1}

### O=C(O)N(CF)C(F)(F)F

{"conformer": "1", "shape": "O1-C2-O3-H11 -1°; O1-C2-N4-C5 9°; C2-N4-C5-F6 90°; C2-N4-C7-F8 63°", "delta_e_kj_per_mol": 0.0}
{"conformer": "2", "shape": "O1-C2-O3-H11 -1°; O1-C2-N4-C5 168°; C2-N4-C5-F6 -82°; C2-N4-C7-F8 -62°", "delta_e_kj_per_mol": 2.9}
{"conformer": "3", "shape": "O1-C2-O3-H11 169°; O1-C2-N4-C5 5°; C2-N4-C5-F6 86°; C2-N4-C7-F8 -180°", "delta_e_kj_per_mol": 20.8}

13
O=C(O)N(CF)C(F)(F)F conformer 1, 0.0 kJ/mol
O -2.2210 0.2685 0.2453
C -1.0887 0.6654 0.2696
O -0.7324 1.9389 0.4615
N 0.0202 -0.1631 0.1248
C -0.2278 -1.5205 -0.2558
F -0.2347 -1.6466 -1.6284
C 1.3378 0.3727 0.0196
F 1.6953 1.0189 1.1223
F 1.4686 1.2136 -1.0006
F 2.1964 -0.6242 -0.1647
H -1.5553 2.4313 0.5576
H -1.2086 -1.7886 0.1171
H 0.5501 -2.1662 0.1317

13
O=C(O)N(CF)C(F)(F)F conformer 2, 2.9 kJ/mol
O -2.2036 -0.0736 0.3540
C -1.2465 0.0385 -0.3565
O -1.2952 0.0723 -1.6989
N 0.0616 0.1768 0.0959
C 1.1775 0.0522 -0.7912
F 1.5008 -1.2741 -0.9903
C 0.2574 0.0330 1.5051
F -0.4038 0.9592 2.1807
F 1.5521 0.1719 1.7787
F -0.1240 -1.1553 1.9543
H -2.2275 -0.0250 -1.9229
H 0.9099 0.4814 -1.7475
H 2.0413 0.5427 -0.3613

13
O=C(O)N(CF)C(F)(F)F conformer 3, 20.8 kJ/mol
O -0.8521 -2.1720 -0.0958
C -0.9320 -1.0137 -0.3683
O -1.8445 -0.5488 -1.2229
N -0.0764 -0.0519 0.2303
C 0.9557 -0.5767 1.0797
F 2.0658 -0.9207 0.3412
C 0.1483 1.2091 -0.3712
F 0.9762 1.9321 0.3595
F 0.6450 1.1240 -1.6035
F -1.0050 1.9009 -0.4813
H -1.9024 0.4115 -1.2205
H 1.2564 0.1746 1.7998
H 0.5651 -1.4683 1.5529

### O=C=C(CCCl)[N+](=O)[O-]

{"conformer": "1", "shape": "C2-C3-C4-C5 99°; C3-C4-C5-Cl6 -64°; C2-C3-N7-O8 3°", "delta_e_kj_per_mol": 0.0}
{"conformer": "2", "shape": "C2-C3-C4-C5 106°; C3-C4-C5-Cl6 179°; C2-C3-N7-O8 180°", "delta_e_kj_per_mol": 5.0}
{"conformer": "3", "shape": "C2-C3-C4-C5 9°; C3-C4-C5-Cl6 -65°; C2-C3-N7-O8 179°", "delta_e_kj_per_mol": 7.7}
{"conformer": "4", "shape": "C2-C3-C4-C5 1°; C3-C4-C5-Cl6 -180°; C2-C3-N7-O8 0°", "delta_e_kj_per_mol": 13.5}

13
O=C=C(CCCl)[N+](=O)[O-] conformer 1, 0.0 kJ/mol
O -2.6719 1.1622 -0.9288
C -1.6218 0.7039 -0.8503
C -0.3817 0.2292 -0.7249
C 0.6054 0.6717 0.3032
C 0.6899 -0.2631 1.4977
Cl -0.8596 -0.2875 2.3818
N -0.0896 -0.8515 -1.6114
O -0.9628 -1.1763 -2.4130
O 1.0096 -1.3785 -1.5103
H 1.5862 0.7237 -0.1713
H 0.3437 1.6734 0.6416
H 1.4491 0.0742 2.1965
H 0.9034 -1.2814 1.1890

13
O=C=C(CCCl)[N+](=O)[O-] conformer 2, 5.0 kJ/mol
O -0.9582 0.3949 -2.9749
C -0.8644 0.2435 -1.8394
C -0.6973 0.0211 -0.5354
C 0.4041 -0.7918 0.0664
C 1.4539 0.0847 0.7300
Cl 2.7233 -0.9343 1.4522
N -1.6924 0.6476 0.2806
O -1.6111 0.4846 1.4881
O -2.5579 1.3043 -0.2947
H 0.8689 -1.3974 -0.7110
H -0.0260 -1.4709 0.8016
H 1.0203 0.6772 1.5290
H 1.9366 0.7366 0.0075

13
O=C=C(CCCl)[N+](=O)[O-] conformer 3, 7.7 kJ/mol
O -0.0991 -2.4661 1.1848
C -0.1286 -1.6085 0.4210
C -0.1384 -0.5988 -0.4516
C 0.0402 0.8570 -0.1550
C 0.4734 1.1380 1.2668
Cl -0.7893 0.6692 2.4417
N -0.3719 -1.0260 -1.7957
O -0.4113 -0.1608 -2.6577
O -0.5155 -2.2319 -1.9895
H 0.8045 1.2471 -0.8296
H -0.8849 1.3910 -0.3738
H 0.6476 2.1996 1.4039
H 1.3732 0.5902 1.5348

13
O=C=C(CCCl)[N+](=O)[O-] conformer 4, 13.5 kJ/mol
O -2.1633 1.4293 0.9403
C -1.3009 1.0660 0.2701
C -0.2878 0.5962 -0.4559
C 0.6210 -0.5333 -0.0774
C 0.2372 -1.1198 1.2674
Cl 1.3355 -2.4522 1.6867
N -0.1121 1.2865 -1.6973
O -0.8930 2.2044 -1.9439
O 0.7983 0.9143 -2.4188
H 1.6486 -0.1724 -0.0449
H 0.5725 -1.3042 -0.8458
H -0.7696 -1.5308 1.2549
H 0.3135 -0.3840 2.0644

### O=C=C(S)CB(O)O

{"conformer": "1", "shape": "C2-C3-S4-H9 100°; C2-C3-C5-B6 118°; C3-C5-B6-O7 157°; C5-B6-O7-H12 178°; C5-B6-O8-H13 4°", "delta_e_kj_per_mol": 0.0}
{"conformer": "2", "shape": "C2-C3-S4-H9 -104°; C2-C3-C5-B6 114°; C3-C5-B6-O7 -27°; C5-B6-O7-H12 0°; C5-B6-O8-H13 178°", "delta_e_kj_per_mol": 1.0}
{"conformer": "3", "shape": "C2-C3-S4-H9 -100°; C2-C3-C5-B6 121°; C3-C5-B6-O7 -22°; C5-B6-O7-H12 -178°; C5-B6-O8-H13 -3°", "delta_e_kj_per_mol": 3.3}

13
O=C=C(S)CB(O)O conformer 1, 0.0 kJ/mol
O 3.3863 -0.0671 0.0576
C 2.2714 0.0528 -0.2434
C 0.9997 0.2044 -0.5646
S 0.6665 1.6786 -1.4766
C -0.0764 -0.7900 -0.2088
B -1.1982 -0.2066 0.7448
O -2.4123 -0.8161 0.7535
O -0.9822 0.8430 1.5856
H 0.6132 1.1390 -2.7047
H -0.5279 -1.1882 -1.1198
H 0.3730 -1.6488 0.3003
H -3.0102 -0.4150 1.3880
H -0.1028 1.2139 1.4881

13
O=C=C(S)CB(O)O conformer 2, 1.0 kJ/mol
O -2.7101 2.0153 -0.3501
C -1.7921 1.3387 -0.5712
C -0.7492 0.5709 -0.8275
S -1.0357 -0.6107 -2.1075
C 0.5986 0.7432 -0.1715
B 0.9884 -0.4737 0.7624
O 0.0460 -1.2576 1.3628
O 2.3007 -0.7269 0.9971
H -1.1837 -1.7076 -1.3468
H 1.3612 0.8977 -0.9360
H 0.5958 1.6490 0.4436
H -0.8449 -0.9777 1.1414
H 2.4251 -1.4605 1.6033

13
O=C=C(S)CB(O)O conformer 3, 3.3 kJ/mol
O 2.2479 -0.6202 -2.6413
C 1.4691 -0.1403 -1.9238
C 0.5839 0.4115 -1.1187
S 0.8848 2.1142 -0.7818
C -0.5908 -0.3335 -0.5430
B -0.6153 -0.3664 1.0383
O 0.5411 -0.1751 1.7257
O -1.7515 -0.6145 1.7548
H 1.4513 1.9638 0.4261
H -1.5199 0.0970 -0.9291
H -0.5729 -1.3707 -0.8949
H 0.4060 -0.2467 2.6736
H -2.5339 -0.7192 1.2142

### F[C@@H]1C[C@@H]1/C=C/c1ccc(Cl)cc1

{"conformer": "1", "shape": "C3-C4-C5-C6 142°; C5-C6-C7-C8 172°", "delta_e_kj_per_mol": 0.0}
{"conformer": "2", "shape": "C3-C4-C5-C6 144°; C5-C6-C7-C8 -173°", "delta_e_kj_per_mol": 0.2}
{"conformer": "3", "shape": "C3-C4-C5-C6 20°; C5-C6-C7-C8 -15°", "delta_e_kj_per_mol": 7.7}